Calculated reaction enthalpies from bond strengths (isolated molecules, 298.15 K, bond dissociation enthalpies in kcal/mol, ±0.6 kcal/mol)

COc1nc(P(C)C)nc(C(=O)c2cocn2)c1C + Cl → COc1nc(P(C)C)nc(C(=O)c2ncoc2Cl)c1C + [H][H]
Broken: C-H in COc1nc(P(C)C)nc(C(=O)c2cocn2)c1C 119.8, Cl-H in Cl 103.0
Formed: C-Cl in COc1nc(P(C)C)nc(C(=O)c2ncoc2Cl)c1C 98.6, H-H in [H][H] 104.1
ΔH = 222.8 - 202.7 = 20.1 kcal/mol

CC(C)(C[N+](=O)[O-])C1CC1 + C → CC[N+](=O)[O-] + CC(C)C1CC1
Broken: C-C in CC(C)(C[N+](=O)[O-])C1CC1 86.2, C-H in C 104.7
Formed: C-C in CC[N+](=O)[O-] 91.1, C-H in CC(C)C1CC1 96.0
ΔH = 190.9 - 187.1 = 3.8 kcal/mol

C#CCNC(=O)OC[N+](=O)[O-] + OO → O=C(O)OC[N+](=O)[O-] + C#CCNO
Broken: C-N in C#CCNC(=O)OC[N+](=O)[O-] 105.8, O-O in OO 50.1
Formed: C-O in O=C(O)OC[N+](=O)[O-] 114.5, N-O in C#CCNO 63.3
ΔH = 155.9 - 177.8 = -21.9 kcal/mol